# Calculated bond strengths (isolated molecules, 298.15 K, ±0.5 kcal/mol)

## C=CCc1ccnc(C(=O)O)n1

| bond | radicals formed | bond dissociation enthalpy (kcal/mol) |
| --- | --- | --- |
| C-C | [CH]=C + [CH2]c1ccnc(C(=O)O)n1 | 90.6 |
| C-C | [CH2]C=C + O=C(O)c1n[c]ccn1 | 86.1 |
| C-C | C=CCc1ccn[c]n1 + O=[C]O | 98.8 |
| C-O | C=CCc1ccnc([C]=O)n1 + [OH] | 110.0 |
| C-H | [CH]=CCc1ccnc(C(=O)O)n1 + [H] | 111.7 |
| C-H | C=[C]Cc1ccnc(C(=O)O)n1 + [H] | 108.7 |
| C-H | C=C[CH]c1ccnc(C(=O)O)n1 + [H] | 82.8 |
| C-H | C=CCc1[c]cnc(C(=O)O)n1 + [H] | 114.7 |
| C-H | C=CCc1c[c]nc(C(=O)O)n1 + [H] | 108.1 |
| O-H | C=CCc1ccnc(C([O])=O)n1 + [H] | 110.3 |

## C=C(C)C(O)(C#N)CN

| bond | radicals formed | bond dissociation enthalpy (kcal/mol) |
| --- | --- | --- |
| C-C | C=[C]C(O)(C#N)CN + [CH3] | 102.1 |
| C-C | C=[C]C + N#C[C](O)CN | 85.9 |
| C-O | C=C(C)[C](C#N)CN + [OH] | 78.4 |
| C-C | C=C(C)[C](O)CN + [C]#N | 99.8 |
| C-C | C=C(C)[C](O)C#N + [CH2]N | 64.2 |
| C-N | [CH2]C(O)(C#N)C(=C)C + [NH2] | 91.5 |
| C-H | [CH]=C(C)C(O)(C#N)CN + [H] | 112.0 |
| C-H | [CH2]C(=C)C(O)(C#N)CN + [H] | 88.5 |
| O-H | C=C(C)C([O])(C#N)CN + [H] | 108.2 |
| C-H | C=C(C)C(O)(C#N)[CH]N + [H] | 95.1 |
| N-H | C=C(C)C(O)(C#N)C[NH] + [H] | 102.3 |

## CSc1nnn[nH]1

| bond | radicals formed | bond dissociation enthalpy (kcal/mol) |
| --- | --- | --- |
| C-S | [CH3] + [S]c1nnn[nH]1 | 72.4 |
| C-S | C[S] + [c]1nnn[nH]1 | 95.9 |
| C-H | [CH2]Sc1nnn[nH]1 + [H] | 96.9 |
| N-H | CSC1=NN=N[N]1 + [H] | 98.6 |

## O=C(NC1CNCCc2ccnnc2C1)c1ccc2n[nH]cc2c1

| bond | radicals formed | bond dissociation enthalpy (kcal/mol) |
| --- | --- | --- |
| C-N | O=[C]c1ccc2n[nH]cc2c1 + [NH]C1CNCCc2ccnnc2C1 | 99.6 |
| C-N | [NH]C(=O)c1ccc2n[nH]cc2c1 + [CH]1CNCCc2ccnnc2C1 | 98.7 |
| C-C | O=[C]NC1CNCCc2ccnnc2C1 + [c]1ccc2n[nH]cc2c1 | 103.3 |
| N-H | O=C([N]C1CNCCc2ccnnc2C1)c1ccc2n[nH]cc2c1 + [H] | 107.5 |
| C-H | O=C(N[C]1CNCCc2ccnnc2C1)c1ccc2n[nH]cc2c1 + [H] | 93.9 |
| C-H | O=C(NC1[CH]NCCc2ccnnc2C1)c1ccc2n[nH]cc2c1 + [H] | 99.0 |
| N-H | O=C(NC1C[N]CCc2ccnnc2C1)c1ccc2n[nH]cc2c1 + [H] | 95.0 |
| C-H | O=C(NC1CN[CH]Cc2ccnnc2C1)c1ccc2n[nH]cc2c1 + [H] | 92.5 |
| C-H | O=C(NC1CNC[CH]c2ccnnc2C1)c1ccc2n[nH]cc2c1 + [H] | 95.4 |
| C-H | O=C(NC1CNCCc2[c]cnnc2C1)c1ccc2n[nH]cc2c1 + [H] | 111.4 |
| C-H | O=C(NC1CNCCc2c[c]nnc2C1)c1ccc2n[nH]cc2c1 + [H] | 109.0 |
| C-H | O=C(NC1[CH]c2nnccc2CCNC1)c1ccc2n[nH]cc2c1 + [H] | 103.2 |
| C-H | O=C(NC1CNCCc2ccnnc2C1)c1[c]cc2n[nH]cc2c1 + [H] | 111.6 |
| C-H | O=C(NC1CNCCc2ccnnc2C1)c1c[c]c2n[nH]cc2c1 + [H] | 114.2 |
| N-H | O=C(NC1CNCCc2ccnnc2C1)c1ccc2c(c1)=C[N]N=2 + [H] | 94.8 |
| C-H | O=C(NC1CNCCc2ccnnc2C1)c1ccc2n[nH][c]c2c1 + [H] | 120.2 |
| C-H | O=C(NC1CNCCc2ccnnc2C1)c1[c]c2c[nH]nc2cc1 + [H] | 111.7 |

## O=C(O)CSCS

| bond | radicals formed | bond dissociation enthalpy (kcal/mol) |
| --- | --- | --- |
| C-O | O=[C]CSCS + [OH] | 109.0 |
| C-C | O=[C]O + [CH2]SCS | 85.1 |
| C-S | [CH2]C(=O)O + [S]CS | 69.6 |
| C-S | O=C(O)C[S] + [CH2]S | 69.5 |
| C-S | [CH2]SCC(=O)O + [SH] | 68.5 |
| O-H | [O]C(=O)CSCS + [H] | 107.9 |
| C-H | O=C(O)[CH]SCS + [H] | 86.1 |
| C-H | O=C(O)CS[CH]S + [H] | 90.6 |
| S-H | O=C(O)CSC[S] + [H] | 87.5 |

## CCC(=O)SCc1ccc([N+](=O)[O-])cc1

| bond | radicals formed | bond dissociation enthalpy (kcal/mol) |
| --- | --- | --- |
| C-C | [CH3] + [CH2]C(=O)SCc1ccc([N+](=O)[O-])cc1 | 85.3 |
| C-C | [CH2]C + O=[C]SCc1ccc([N+](=O)[O-])cc1 | 83.9 |
| C-S | CC[C]=O + O=[N+]([O-])c1ccc(C[S])cc1 | 77.0 |
| C-S | CCC(=O)[S] + [CH2]c1ccc([N+](=O)[O-])cc1 | 65.0 |
| C-C | [CH2]SC(=O)CC + O=[N+]([O-])c1cc[c]cc1 | 98.4 |
| C-H | [CH2]CC(=O)SCc1ccc([N+](=O)[O-])cc1 + [H] | 102.0 |
| C-H | C[CH]C(=O)SCc1ccc([N+](=O)[O-])cc1 + [H] | 91.7 |
| C-H | CCC(=O)S[CH]c1ccc([N+](=O)[O-])cc1 + [H] | 84.5 |
| C-H | CCC(=O)SCc1[c]cc([N+](=O)[O-])cc1 + [H] | 113.4 |
| C-H | CCC(=O)SCc1c[c]c([N+](=O)[O-])cc1 + [H] | 115.5 |
| C-N | CCC(=O)SCc1cc[c]cc1 + O=[N+][O-] | 74.1 |

## C#CCC1C=CC(C#N)C=C1

| bond | radicals formed | bond dissociation enthalpy (kcal/mol) |
| --- | --- | --- |
| C-C | [C]#C + [CH2]C1C=CC(C#N)C=C1 | 126.0 |
| C-C | C#C[CH2] + N#CC1C=C[CH]C=C1 | 55.0 |
| C-C | C#CCC1C=C[CH]C=C1 + [C]#N | 93.7 |
| C-H | [C]#CCC1C=CC(C#N)C=C1 + [H] | 133.4 |
| C-H | C#C[CH]C1C=CC(C#N)C=C1 + [H] | 89.8 |
| C-H | C#CC[C]1C=CC(C#N)C=C1 + [H] | 76.5 |
| C-H | C#CCC1[C]=CC(C#N)C=C1 + [H] | 110.3 |
| C-H | C#CCC1C=[C]C(C#N)C=C1 + [H] | 111.6 |
| C-H | C#CCC1C=C[C](C#N)C=C1 + [H] | 69.5 |